Enthalpies of isomers, calculated (isolated molecules, 298.15 K, from a machine-learned potential, ±0.3 kcal/mol)

C5H7BrO

{"isomer": "O=C1CCC[C@@H]1Br", "enthalpy_above_the_lowest_of_these_kcal_per_mol": 0.0}
{"isomer": "C=CCCC(=O)Br", "enthalpy_above_the_lowest_of_these_kcal_per_mol": 10.6}
{"isomer": "O=C(Br)CC1CC1", "enthalpy_above_the_lowest_of_these_kcal_per_mol": 16.6}
{"isomer": "O=CC/C=C/CBr", "enthalpy_above_the_lowest_of_these_kcal_per_mol": 20.3}
{"isomer": "C#CCC[C@@H](O)Br", "enthalpy_above_the_lowest_of_these_kcal_per_mol": 38.8}
{"isomer": "C#CC[C@@H](O)CBr", "enthalpy_above_the_lowest_of_these_kcal_per_mol": 39.8}
{"isomer": "CC#C[C@@H](Br)CO", "enthalpy_above_the_lowest_of_these_kcal_per_mol": 39.9}
{"isomer": "C#CC[C@@H](Br)CO", "enthalpy_above_the_lowest_of_these_kcal_per_mol": 41.7}
{"isomer": "C#C[C@@H](CO)CBr", "enthalpy_above_the_lowest_of_these_kcal_per_mol": 43.4}
{"isomer": "CC#CCOCBr", "enthalpy_above_the_lowest_of_these_kcal_per_mol": 49.1}
{"isomer": "C#C[C@@H](Br)COC", "enthalpy_above_the_lowest_of_these_kcal_per_mol": 56.9}

C16H26N2

{"isomer": "CC(C)c1ncccc1NC[C@@H]1CC[C@H]1C(C)C", "enthalpy_above_the_lowest_of_these_kcal_per_mol": 0.0}
{"isomer": "CC(C)c1ncccc1NC[C@@H]1CC[C@@H]1C(C)C", "enthalpy_above_the_lowest_of_these_kcal_per_mol": 0.9}

C14H25NSi

{"isomer": "C[C@@H](C#N)[C@@H]1CC[C@@H]2CCC[C@@]21[Si](C)(C)C", "enthalpy_above_the_lowest_of_these_kcal_per_mol": 0.0}
{"isomer": "C[C@@H](C#N)[C@@H]1CC[C@H]2CCC[C@]21[Si](C)(C)C", "enthalpy_above_the_lowest_of_these_kcal_per_mol": 0.7}
{"isomer": "C[C@@H](C#N)[C@@H]1CC[C@H]2CCC[C@@]21[Si](C)(C)C", "enthalpy_above_the_lowest_of_these_kcal_per_mol": 13.3}
{"isomer": "C[C@@H](C#N)[C@@H]1CC[C@@H]2CCC[C@]21[Si](C)(C)C", "enthalpy_above_the_lowest_of_these_kcal_per_mol": 14.1}